Bond strengths (computed, isolated molecules, 298.15 K, machine-learned potential, ±0.02 eV)

**CC(C)C(O)C(O)CS(C)=O**

bond: radicals formed | bond dissociation enthalpy (eV)
- C-S: CC(C)C(O)C(O)C[S]=O + [CH3] | 2.428
- C-S: [CH2]C(O)C(O)C(C)C + C[S]=O | 2.533
- C-C: CC(C)[CH]O + CS(=O)C[CH]O | 3.575
- C-C: C[CH]C + CS(=O)CC(O)[CH]O | 3.686
- C-C: [CH3] + C[CH]C(O)C(O)CS(C)=O | 3.833
- C-C: CC(C)C(O)[CH]O + [CH2]S(C)=O | 3.926
- C-H: CC(C)C(O)[C](O)CS(C)=O + [H] | 4.008
- C-H: CC(C)[C](O)C(O)CS(C)=O + [H] | 4.081
- C-O: CC(C)C(O)[CH]CS(C)=O + [OH] | 4.108
- C-H: C[C](C)C(O)C(O)CS(C)=O + [H] | 4.220
- C-O: CC(C)[CH]C(O)CS(C)=O + [OH] | 4.265
- C-H: CC(C)C(O)C(O)[CH]S(C)=O + [H] | 4.309
- C-H: [CH2]S(=O)CC(O)C(O)C(C)C + [H] | 4.389
- C-H: [CH2]C(C)C(O)C(O)CS(C)=O + [H] | 4.423
- O-H: CC(C)C([O])C(O)CS(C)=O + [H] | 4.640
- O-H: CC(C)C(O)C([O])CS(C)=O + [H] | 4.671

**CC(C)C(O)C(O)Cc1ccncc1**

- C-C: CC(C)C(O)[CH]O + [CH2]c1ccncc1 | 3.323
- C-C: C[CH]C + O[CH]C(O)Cc1ccncc1 | 3.674
- C-C: CC(C)[CH]O + O[CH]Cc1ccncc1 | 3.723
- C-C: [CH3] + C[CH]C(O)C(O)Cc1ccncc1 | 3.834
- C-H: CC(C)C(O)C(O)[CH]c1ccncc1 + [H] | 3.954
- C-H: CC(C)[C](O)C(O)Cc1ccncc1 + [H] | 4.084
- C-H: CC(C)C(O)[C](O)Cc1ccncc1 + [H] | 4.091
- C-H: C[C](C)C(O)C(O)Cc1ccncc1 + [H] | 4.216
- C-O: CC(C)[CH]C(O)Cc1ccncc1 + [OH] | 4.233
- C-O: CC(C)C(O)[CH]Cc1ccncc1 + [OH] | 4.252
- C-H: [CH2]C(C)C(O)C(O)Cc1ccncc1 + [H] | 4.403
- C-C: [CH2]C(O)C(O)C(C)C + [c]1ccncc1 | 4.519
- O-H: CC(C)C(O)C([O])Cc1ccncc1 + [H] | 4.621
- O-H: CC(C)C([O])C(O)Cc1ccncc1 + [H] | 4.626
- C-H: CC(C)C(O)C(O)Cc1c[c]ncc1 + [H] | 4.654
- C-H: CC(C)C(O)C(O)Cc1[c]cncc1 + [H] | 4.906

**CC(O)C(N)O**

- C-C: C[CH]O + N[CH]O | 3.726
- C-C: [CH3] + NC(O)[CH]O | 3.744
- C-N: CC(O)[CH]O + [NH2] | 3.929
- C-H: C[C](O)C(N)O + [H] | 4.082
- C-H: CC(O)[C](N)O + [H] | 4.120
- C-O: CC(O)[CH]N + [OH] | 4.141
- C-O: C[CH]C(N)O + [OH] | 4.283
- C-H: [CH2]C(O)C(N)O + [H] | 4.450
- N-H: CC(O)C([NH])O + [H] | 4.452
- O-H: CC(O)C(N)[O] + [H] | 4.599
- O-H: CC([O])C(N)O + [H] | 4.624

**CC(O)C(O)B(O)O**

- C-C: C[CH]O + O[CH]B(O)O | 3.278
- C-H: CC(O)[C](O)B(O)O + [H] | 3.659
- C-C: [CH3] + O[CH]C(O)B(O)O | 3.789
- C-O: CC(O)[CH]B(O)O + [OH] | 3.868
- C-H: C[C](O)C(O)B(O)O + [H] | 4.059
- C-O: C[CH]C(O)B(O)O + [OH] | 4.171
- C-B: CC(O)[CH]O + O[B]O | 4.352
- O-H: CC(O)C([O])B(O)O + [H] | 4.367
- C-H: [CH2]C(O)C(O)B(O)O + [H] | 4.441
- O-H: CC([O])C(O)B(O)O + [H] | 4.599
- O-H: CC(O)C(O)B([O])O + [H] | 5.082
- B-O: CC(O)C(O)[B]O + [OH] | 6.610

**CC(O)C(O)C(F)(F)F**

- C-C: C[CH]O + O[CH]C(F)(F)F | 3.705
- C-C: [CH3] + O[CH]C(O)C(F)(F)F | 3.820
- C-H: C[C](O)C(O)C(F)(F)F + [H] | 4.104
- C-C: CC(O)[CH]O + F[C](F)F | 4.165
- C-H: CC(O)[C](O)C(F)(F)F + [H] | 4.189
- C-O: C[CH]C(O)C(F)(F)F + [OH] | 4.205
- C-O: CC(O)[CH]C(F)(F)F + [OH] | 4.251
- C-H: [CH2]C(O)C(O)C(F)(F)F + [H] | 4.486
- O-H: CC([O])C(O)C(F)(F)F + [H] | 4.663
- O-H: CC(O)C([O])C(F)(F)F + [H] | 4.737
- C-F: CC(O)C(O)[C](F)F + [F] | 5.530

**CC(O)C(O)C(F)F**

- C-C: C[CH]O + O[CH]C(F)F | 3.738
- C-C: [CH3] + O[CH]C(O)C(F)F | 3.802
- C-C: CC(O)[CH]O + F[CH]F | 4.013
- C-H: C[C](O)C(O)C(F)F + [H] | 4.086
- C-H: CC(O)[C](O)C(F)F + [H] | 4.147
- C-O: C[CH]C(O)C(F)F + [OH] | 4.218
- C-O: CC(O)[CH]C(F)F + [OH] | 4.266
- C-H: [CH2]C(O)C(O)C(F)F + [H] | 4.468
- C-H: CC(O)C(O)[C](F)F + [H] | 4.471
- O-H: CC([O])C(O)C(F)F + [H] | 4.671
- O-H: CC(O)C([O])C(F)F + [H] | 4.733
- C-F: CC(O)C(O)[CH]F + [F] | 5.286